Conformers (calculated, gas phase, atoms numbered as in the SMILES, hydrogens last, ±0.4 kJ/mol)

CN(C)C(F)(F)[C@@]12CCO[C@@H]1[C@H]2[Si](C)(C)C

conformer  shape                                                       ΔE (kJ/mol)
1          C1-N2-C4-F5 54°; N2-C4-C7-C8 -47°; C11-C12-Si13-C14 129°    0.00
2          C1-N2-C4-F5 59°; N2-C4-C7-C8 52°; C11-C12-Si13-C14 -109°    4.14
3          C1-N2-C4-F5 74°; N2-C4-C7-C8 101°; C11-C12-Si13-C14 159°    6.10
4          C1-N2-C4-F5 -66°; N2-C4-C7-C8 -108°; C11-C12-Si13-C14 154°  10.76

CN(C)C(F)(F)N(O)c1c(C(N)=O)nc([N+](=O)[O-])c2sccc12

conformer  shape                                                                                                                            ΔE (kJ/mol)
1          C1-N2-C4-F5 -61°; N2-C4-N7-O8 -48°; C4-N7-O8-H30 -71°; C4-N7-C9-C10 87°; C9-C10-C11-N12 -171°; hydrogen bond O8-H···O13 1.63 Å   0.00
2          C1-N2-C4-F5 66°; N2-C4-N7-O8 87°; C4-N7-O8-H30 78°; C4-N7-C9-C10 -109°; C9-C10-C11-N12 -178°; hydrogen bond O8-H···O13 1.63 Å    6.63
3          C1-N2-C4-F5 -62°; N2-C4-N7-O8 62°; C4-N7-O8-H30 -117°; C4-N7-C9-C10 144°; C9-C10-C11-N12 -170°; hydrogen bond O8-H···O13 1.76 Å  8.80